Vibrations, calculated (gas phase, harmonic)

N#CC#Cc1c(F)n[nH]c1/C(=N/O)C(N)=O, C8H4FN5O2

Harmonic vibrations (cm^-1): 25, 41, 46, 87, 105, 145, 195, 199, 270, 278, 288, 320, 374, 387, 402, 418, 440, 458, 483, 493, 504, 510, 567, 631, 648, 661, 705, 732, 740, 754, 805, 924, 976, 1034, 1117, 1144, 1205, 1295, 1331, 1394, 1412, 1443, 1533, 1561, 1604, 1619, 1655, 1745, 2201, 2331, 3587, 3602, 3730, 3826
Zero-point energy: 78.6 kcal/mol
Entropy at 298.15 K (vibrations below 60 cm^-1 counted as 60): 502.9 J/(mol K)
Rotational constants (GHz): 0.638, 0.393, 0.246

N#CC#Cc1c(F)n[nH]c1/C(=N\O)C(N)=O, C8H4FN5O2

Harmonic vibrations (cm^-1): 26, 49, 57, 87, 110, 166, 188, 201, 235, 244, 264, 336, 361, 375, 393, 431, 448, 455, 464, 503, 509, 548, 591, 617, 627, 667, 684, 723, 732, 766, 795, 960, 994, 1048, 1107, 1137, 1216, 1287, 1327, 1386, 1421, 1444, 1506, 1559, 1602, 1615, 1668, 1755, 2201, 2331, 3582, 3601, 3739, 3817
Zero-point energy: 78.6 kcal/mol
Entropy at 298.15 K (vibrations below 60 cm^-1 counted as 60): 503.6 J/(mol K)
Rotational constants (GHz): 0.704, 0.377, 0.258

O=C([SiH3])C(=O)c1cccs1, C6H6O2SSi

Harmonic vibrations (cm^-1): 27, 59, 114, 142, 172, 188, 243, 321, 362, 442, 458, 540, 561, 592, 643, 702, 740, 745, 776, 783, 880, 882, 915, 945, 946, 968, 1044, 1086, 1106, 1260, 1318, 1389, 1453, 1553, 1682, 1717, 2270, 2281, 2286, 3227, 3249, 3255
Zero-point energy: 63.4 kcal/mol
Entropy at 298.15 K (vibrations below 60 cm^-1 counted as 60): 424.7 J/(mol K)
Rotational constants (GHz): 2.530, 0.566, 0.465

CC(=O)NCCc1cccc(OC(C)=O)c1, C12H15NO3

Harmonic vibrations (cm^-1): 31, 33, 51, 62, 66, 79, 93, 102, 111, 144, 253, 284, 288, 328, 338, 402, 438, 460, 482, 504, 523, 541, 596, 616, 630, 651, 688, 713, 747, 799, 838, 890, 904, 917, 927, 949, 990, 1002, 1017, 1021, 1036, 1058, 1068, 1072, 1106, 1132, 1177, 1178, 1208, 1259, 1271, 1274, 1303, 1323, 1341, 1364, 1400, 1410, 1411, 1474, 1480, 1481, 1483, 1487, 1494, 1502, 1527, 1560, 1639, 1659, 1741, 1805, 3053, 3055, 3064, 3068, 3107, 3131, 3135, 3142, 3156, 3177, 3185, 3197, 3200, 3214, 3624
Zero-point energy: 159.7 kcal/mol
Entropy at 298.15 K (vibrations below 60 cm^-1 counted as 60): 547.6 J/(mol K)
Rotational constants (GHz): 0.628, 0.444, 0.280

OB(O)/C=C(/O)C[C@H]1CO1, C5H9BO4

Harmonic vibrations (cm^-1): 36, 50, 69, 151, 155, 197, 293, 347, 386, 414, 495, 497, 509, 558, 567, 629, 667, 829, 832, 844, 876, 903, 939, 1004, 1015, 1041, 1077, 1116, 1157, 1182, 1194, 1215, 1250, 1288, 1332, 1368, 1411, 1445, 1465, 1490, 1536, 1686, 3082, 3096, 3114, 3145, 3158, 3210, 3810, 3853, 3901
Zero-point energy: 94.2 kcal/mol
Entropy at 298.15 K (vibrations below 60 cm^-1 counted as 60): 424.8 J/(mol K)
Rotational constants (GHz): 2.160, 0.770, 0.611